Acidities (computed, isolated molecules, 298.15 K, machine-learned potential, ±0.6 kcal/mol):

O=C(Cc1ccc(Cl)cc1)C(O)Br:

| ion formed | atom | deprotonation enthalpy (kcal/mol) |
| --- | --- | --- |
| O=C([CH-]c1ccc(Cl)cc1)C(O)Br | C | 328.2 |
| O=C(Cc1ccc(Cl)cc1)[C-](O)Br | C | 351.3 |

O=C(Cc1ccc([N+](=O)[O-])cc1)C(O)C1CC1:

| ion formed | atom | deprotonation enthalpy (kcal/mol) |
| --- | --- | --- |
| O=C([CH-]c1ccc([N+](=O)[O-])cc1)C(O)C1CC1 | C | 324.8 |
| O=C(Cc1ccc([N+](=O)[O-])cc1)[C-](O)C1CC1 | C | 346.7 |
| O=C(Cc1ccc([N+](=O)[O-])cc1)C([O-])C1CC1 | O | 348.9 |

O=C(Cc1ccccc1)C(O)S:

| ion formed | atom | deprotonation enthalpy (kcal/mol) |
| --- | --- | --- |
| O=C([CH-]c1ccccc1)C(O)S | C | 336.6 |
| O=C(Cc1ccccc1)C(O)[S-] | S | 337.0 |
| O=C(Cc1ccccc1)[C-](O)S | C | 349.1 |

O=C(O)CC(=O)C(O)CC(=O)O:

| ion formed | atom | deprotonation enthalpy (kcal/mol) |
| --- | --- | --- |
| O=C([O-])CC(=O)C(O)CC(=O)O | O | 319.9 |
| O=C(O)[CH-]C(=O)C(O)CC(=O)O | C | 322.7 |
| O=C([O-])CC(O)C(=O)CC(=O)O | O | 328.7 |
| O=C(O)CC(=O)[C-](O)CC(=O)O | C | 343.5 |
| O=C(O)[CH-]C(O)C(=O)CC(=O)O | C | 344.4 |

O=C(O)CC(=O)C(O)Cl:

| ion formed | atom | deprotonation enthalpy (kcal/mol) |
| --- | --- | --- |
| O=C(O)[CH-]C(=O)C(O)Cl | C | 317.3 |

O=C(O)CC(=O)C(O)Oc1ccccc1:

| ion formed | atom | deprotonation enthalpy (kcal/mol) |
| --- | --- | --- |
| O=C([O-])CC(=O)C(O)Oc1ccccc1 | O | 320.9 |
| O=C(O)[CH-]C(=O)C(O)Oc1ccccc1 | C | 329.8 |